Computed conformers (isolated molecules, atoms numbered as in the SMILES, hydrogens last, machine-learned potential, ±0.004 eV)

C[S@](=O)[C@@H]1N[C@@H]1c1ccco1:

conformer	shape	energy above the lowest (eV)
1	C1-S2-C4-N5 130°; N5-C6-C7-C8 -1°; hydrogen bond N5-H···O3 2.18 Å	0.000
2	C1-S2-C4-N5 -76°; N5-C6-C7-C8 7°	0.010
3	C1-S2-C4-N5 -86°; N5-C6-C7-C8 -159°	0.051
4	C1-S2-C4-N5 -82°; N5-C6-C7-C8 23°	0.074
5	C1-S2-C4-N5 144°; N5-C6-C7-C8 -166°	0.079

CS[C@H]1N[C@@H]1C(C)=O:

conformer	shape	energy above the lowest (eV)
1	C1-S2-C3-N4 68°; N4-C5-C6-C7 164°; hydrogen bond N4-H···O8 2.28 Å	0.000
2	C1-S2-C3-N4 -158°; N4-C5-C6-C7 163°	0.029
3	C1-S2-C3-N4 -145°; N4-C5-C6-C7 -14°	0.106